Tautomers (calculated, gas phase, 298.15 K, from a machine-learned potential, ±0.02 eV)

| tautomer A | tautomer B | ΔH (A to B) (eV) | ΔG (A to B) (eV) |
| --- | --- | --- | --- |
| COC(=O)CC(O)CC(C)=O | COC(O)=CC(O)C=C(C)O | 1.661 | 1.686 |
| COC(=O)CC(O)CC(C)=O | C=C(O)CC(O)CC(=O)OC | 0.411 | 0.465 |
| COC(=O)CC(O)CC(C)=O | COC(=O)CC(O)C=C(C)O | 0.353 | 0.388 |
| COC(=O)CC(O)CC(C)=O | COC(O)=CC(O)CC(C)=O | 1.084 | 1.112 |
| CSc1cc(C=O)cc(NC(C)=O)c1 | CSc1cc(C=O)cc(N=C(C)O)c1 | 0.451 | 0.474 |
| CSc1cc(C=O)cc(NC(C)=O)c1 | C=C(O)Nc1cc(C=O)cc(SC)c1 | 1.076 | 1.100 |